Acidities (calculated, gas phase, 298.15 K, ±0.5 kcal/mol):

CS(=O)C1CN1CCl

{"ion_formed": "CS(=O)[C-]1CN1CCl", "atom": "C", "deprotonation_enthalpy_kcal_per_mol": 368.6}
{"ion_formed": "[CH2-]S(=O)C1CN1CCl", "atom": "C", "deprotonation_enthalpy_kcal_per_mol": 369.2}

CS(=O)N1CC1CO

{"ion_formed": "CS(=O)N1CC1C[O-]", "atom": "O", "deprotonation_enthalpy_kcal_per_mol": 366.0}
{"ion_formed": "[CH2-]S(=O)N1CC1CO", "atom": "C", "deprotonation_enthalpy_kcal_per_mol": 368.5}